Conformers of CO[C@H]1CC[C@@H]2CC[C@H](Cl)C[C@H]2CC1, computed (isolated molecules, atoms numbered as in the SMILES, hydrogens last, ±0.4 kJ/mol)

conformer,shape,relative energy (kJ/mol)
1,C1-O2-C3-C4 156°; C5 on C6 equatorial; Cl10 on C9 axial; C13 on C12 equatorial,0.00
2,C1-O2-C3-C4 65°; C5 on C6 equatorial; Cl10 on C9 axial; C13 on C12 equatorial,1.03
3,C1-O2-C3-C4 -73°; C5 on C6 equatorial; Cl10 on C9 axial; C13 on C12 equatorial,10.20
4,C1-O2-C3-C4 156°,23.15
5,C1-O2-C3-C4 65°,24.08